Computed reaction thermochemistry (isolated molecules, 298.15 K, machine-learned potential, ±3 kJ/mol):

reaction	type	heat of reaction (kJ/mol)
CC(=O)OC1CCS(=O)CSC1 + O -> CC(=O)OC1CCSCSC1 + OO	reverse of the oxidation of the sulfur atom with hydrogen peroxide	218.4
CC(=O)OC1CSCSC(Cl)C1 + Cl -> CC(=O)OC1CCSCSC1 + ClCl	reverse of the chlorination of a saturated carbon	116.0
CC + O=COC1CCSCSC1 -> CC(=O)OC1CCSCSC1 + C	reverse of the exchange of groups with methane	-41.9
CC(=O)OC1CCSCS(=O)C1 + O -> CC(=O)OC1CCSCSC1 + OO	reverse of the oxidation of the sulfur atom with hydrogen peroxide	214.8
O=[N+]([O-])c1nc2cc([N+](=O)[O-])c(C3CC3)cc2[nH]1 + O -> O=[N+]([O-])c1nc2ccc(C3CC3)cc2[nH]1 + O[N+](=O)[O-]	reverse of the nitration of the aromatic ring with nitric acid	108.5
O=[N+]([O-])c1nc2ccc(C3CC3Cl)cc2[nH]1 + Cl -> O=[N+]([O-])c1nc2ccc(C3CC3)cc2[nH]1 + ClCl	reverse of the chlorination of a saturated carbon	113.8
O=[N+]([O-])c1nc2cc(Cl)c(C3CC3)cc2[nH]1 + Cl -> O=[N+]([O-])c1nc2ccc(C3CC3)cc2[nH]1 + ClCl	reverse of the chlorination of the aromatic ring	116.1
CCCc1ccc2nc([N+](=O)[O-])[nH]c2c1 -> O=[N+]([O-])c1nc2ccc(C3CC3)cc2[nH]1 + [H][H]	reverse of the opening of the three-membered ring with hydrogen	149.5
OCCC(O)C(Cl)C(F)(F)F + Cl -> OCCC(O)CC(F)(F)F + ClCl	reverse of the chlorination of a saturated carbon	98.7
O=C(CCO)CC(F)(F)F + [H][H] -> OCCC(O)CC(F)(F)F	reverse of the loss of hydrogen from the alcohol	-70.2
OCC=CCC(F)(F)F + O -> OCCC(O)CC(F)(F)F	reverse of the loss of water	-51.1
O=CCC(O)CC(F)(F)F + [H][H] -> OCCC(O)CC(F)(F)F	reverse of the loss of hydrogen from the alcohol	-72.5
CC(Br)C(Cl)c1ccccc1 + Cl -> CC(Br)Cc1ccccc1 + ClCl	reverse of the chlorination of a saturated carbon	118.0
CCBr + CCc1ccccc1 -> CC(Br)Cc1ccccc1 + C	reverse of the exchange of groups with methane	-24.8
CC(Br)Cc1ccc(Cl)cc1 + Cl -> CC(Br)Cc1ccccc1 + ClCl	reverse of the chlorination of the aromatic ring	122.3
CC(N)Cc1ccccc1 + Br -> CC(Br)Cc1ccccc1 + N	reverse of the exchange of bromine for amino	-18.5
CO + Cc1cc(-c2ccc([N+](=O)[O-])cc2)n[nH]1 -> O=[N+]([O-])c1ccc(-c2cc(CO)[nH]n2)cc1 + C	reverse of the exchange of groups with methane	-17.6
O=[N+]([O-])c1ccc(-c2cc(CO)[nH]n2)c(Cl)c1 + Cl -> O=[N+]([O-])c1ccc(-c2cc(CO)[nH]n2)cc1 + ClCl	reverse of the chlorination of the aromatic ring	109.1
O=[N+]([O-])c1ccc(-c2n[nH]c(CO)c2[N+](=O)[O-])cc1 + O -> O=[N+]([O-])c1ccc(-c2cc(CO)[nH]n2)cc1 + O[N+](=O)[O-]	reverse of the nitration of the aromatic ring with nitric acid	111.8
O=[N+]([O-])c1ccc(-c2cc(CO)[nH]n2)cc1[N+](=O)[O-] + O -> O=[N+]([O-])c1ccc(-c2cc(CO)[nH]n2)cc1 + O[N+](=O)[O-]	reverse of the nitration of the aromatic ring with nitric acid	82.2
O=C(CCc1cccc([N+](=O)[O-])c1)OCC(F)(F)F + O -> O=C(CCc1ccccc1)OCC(F)(F)F + O[N+](=O)[O-]	reverse of the nitration of the aromatic ring with nitric acid	128.6
O=C(CCc1ccccc1)OC(Cl)C(F)(F)F + Cl -> O=C(CCc1ccccc1)OCC(F)(F)F + ClCl	reverse of the chlorination of a saturated carbon	107.9
O=C(CCc1cccc(Cl)c1)OCC(F)(F)F + Cl -> O=C(CCc1ccccc1)OCC(F)(F)F + ClCl	reverse of the chlorination of the aromatic ring	123.4
O=C(O)CCc1ccccc1 + OCC(F)(F)F -> O=C(CCc1ccccc1)OCC(F)(F)F + O	reverse of the hydrolysis of the C(=O)-O bond	-8.1
O=S(=O)(CCl)c1ccc(Cl)nc1 + Cl -> CS(=O)(=O)c1ccc(Cl)nc1 + ClCl	reverse of the chlorination of a saturated carbon	96.3
CS(=O)(=O)c1ccc(Cl)nc1[N+](=O)[O-] + O -> CS(=O)(=O)c1ccc(Cl)nc1 + O[N+](=O)[O-]	reverse of the nitration of the aromatic ring with nitric acid	91.7
CS(=O)(=O)c1cnc(Cl)cc1Cl + Cl -> CS(=O)(=O)c1ccc(Cl)nc1 + ClCl	reverse of the chlorination of the aromatic ring	105.6
CS(=O)(=O)c1cnc(Cl)c(Cl)c1 + Cl -> CS(=O)(=O)c1ccc(Cl)nc1 + ClCl	reverse of the chlorination of the aromatic ring	107.4
CC=Cc1ccc(N)cc1 + CSCC=O -> CSC(C=O)C=Cc1ccc(N)cc1 + C	reverse of the exchange of groups with methane	-18.6
CSC(C=O)C(O)Cc1ccc(N)cc1 -> CSC(C=O)C=Cc1ccc(N)cc1 + O	reverse of the addition of water to the C=C bond	39.0
CC=O + CSCC=Cc1ccc(N)cc1 -> CSC(C=O)C=Cc1ccc(N)cc1 + C	reverse of the exchange of groups with methane	-12.3
CSC(C=O)C=Cc1ccc(N)c(Cl)c1 + Cl -> CSC(C=O)C=Cc1ccc(N)cc1 + ClCl	reverse of the chlorination of the aromatic ring	126.5
Cc1ccc2c(Cl)c(S)oc2c1 + Cl -> Cc1ccc2cc(S)oc2c1 + ClCl	reverse of the chlorination of the aromatic ring	111.3
Cc1cc2oc(S)cc2cc1Cl + Cl -> Cc1ccc2cc(S)oc2c1 + ClCl	reverse of the chlorination of the aromatic ring	123.4
Sc1cc2ccc(CCl)cc2o1 + Cl -> Cc1ccc2cc(S)oc2c1 + ClCl	reverse of the chlorination of a saturated carbon	113.7
Cc1cc([N+](=O)[O-])c2cc(S)oc2c1 + O -> Cc1ccc2cc(S)oc2c1 + O[N+](=O)[O-]	reverse of the nitration of the aromatic ring with nitric acid	125.4
CC(C)C1COC(=O)C1N(C)C -> CN(C)C1C(=O)OCC1C1CC1 + [H][H]	reverse of the opening of the three-membered ring with hydrogen	156.8
CN(C)C1C(=O)OC(Cl)C1C1CC1 + Cl -> CN(C)C1C(=O)OCC1C1CC1 + ClCl	reverse of the chlorination of a saturated carbon	131.2
CN(C)C1C(=O)OCC1(Cl)C1CC1 + Cl -> CN(C)C1C(=O)OCC1C1CC1 + ClCl	reverse of the chlorination of a saturated carbon	118.2
CCCC1COC(=O)C1N(C)C -> CN(C)C1C(=O)OCC1C1CC1 + [H][H]	reverse of the opening of the three-membered ring with hydrogen	152.5
CC(=O)O + NC=CCC=O -> CC(=O)NC=CCC=O + O	reverse of the hydrolysis of the C(=O)-N bond	-15.1
CC(=O)NC=CCC(=O)O + O -> CC(=O)NC=CCC=O + OO	reverse of the oxidation of the C(=O)-H group with hydrogen peroxide	370.3
CC(=O)NCCCC=O -> CC(=O)NC=CCC=O + [H][H]	reverse of the hydrogenation of the C=C bond	107.8
CC(=O)NC=CC(Cl)C=O + Cl -> CC(=O)NC=CCC=O + ClCl	reverse of the chlorination of a saturated carbon	113.9
COC(=O)CCCc1cccc(Br)c1 -> COC(=O)CC=Cc1cccc(Br)c1 + [H][H]	reverse of the hydrogenation of the C=C bond	117.0
CC=Cc1cccc(Br)c1 + COC(C)=O -> COC(=O)CC=Cc1cccc(Br)c1 + C	reverse of the exchange of groups with methane	-5.8
COC(=O)C(Cl)C=Cc1cccc(Br)c1 + Cl -> COC(=O)CC=Cc1cccc(Br)c1 + ClCl	reverse of the chlorination of a saturated carbon	107.5
COC(=O)CC1CC=CCC1c1cccc(Br)c1 -> COC(=O)CC=Cc1cccc(Br)c1 + C=CC=C	reverse of the Diels-Alder reaction with 1,3-butadiene	163.2